**Tautomers, calculated (isolated molecules, 298.15 K, from a machine-learned potential, ±1.9 kJ/mol)**

tautomer A	tautomer B	ΔH (A to B) (kJ/mol)	ΔG (A to B) (kJ/mol)	B at equilibrium (%)
COC(=O)C1=NC(=S)CS1	COC(=O)c1nc(S)cs1	-52.2	-53.6	>99
O=CC(=CO)N=C(O)c1ccccc1	O=CC(C=O)NC(=O)c1ccccc1	-7.9	-14.1	>99
O=CC(C=O)N=C(O)c1ccccc1	O=CC(C=O)NC(=O)c1ccccc1	-56.5	-57.3	>99
O=CC(=CO)NC(=O)c1ccccc1	O=CC(C=O)NC(=O)c1ccccc1	37.9	32.5	<1
CC(O)=CC(C)(C)Cc1ccccc1	CC(=O)CC(C)(C)Cc1ccccc1	-49.1	-50.9	>99
C=C(O)CC(C)(C)Cc1ccccc1	CC(=O)CC(C)(C)Cc1ccccc1	-51.4	-53.9	>99
NC(=O)C(O)=C(O)OCF	NC(=O)C(O)C(=O)OCF	-47.9	-47.4	>99
N=C(O)C(=O)C(O)OCF	NC(=O)C(O)C(=O)OCF	-101.3	-102.0	>99
NC(=O)C(=O)C(O)OCF	NC(=O)C(O)C(=O)OCF	-55.9	-54.7	>99
NC(O)C(=O)C(=O)OCF	NC(=O)C(O)C(=O)OCF	-93.9	-92.6	>99
COP(=O)(CCCC=[N+]([O-])O)OC	COP(=O)(CCCC[N+](=O)[O-])OC	-54.1	-51.2	>99
COC=CC(O)C=C(C)O	COC=CC(O)CC(C)=O	-39.6	-42.3	>99
C=C(O)CC(O)C=COC	COC=CC(O)CC(C)=O	-51.0	-51.6	>99